# Computed bond lengths and angles (gas phase, atoms numbered as in the SMILES, hydrogens last)

## N[C@H](O)[C@@H]1C[C@H](NS(=O)(=O)c2c[nH]nn2)C1

{"bond": "N1-C2", "length_angstrom": 1.449}
{"bond": "C2-O3", "length_angstrom": 1.410}
{"bond": "C2-C4", "length_angstrom": 1.509}
{"bond": "C4-C5", "length_angstrom": 1.544}
{"bond": "C5-C6", "length_angstrom": 1.548}
{"bond": "C6-N7", "length_angstrom": 1.452}
{"bond": "N7-S8", "length_angstrom": 1.620}
{"bond": "S8=O9", "length_angstrom": 1.425}
{"bond": "S8=O10", "length_angstrom": 1.421}
{"bond": "S8-C11", "length_angstrom": 1.753}
{"bond": "C11:C12", "length_angstrom": 1.369}
{"bond": "C12:N13", "length_angstrom": 1.346}
{"bond": "N13:N14", "length_angstrom": 1.345}
{"bond": "N14:N15", "length_angstrom": 1.298}
{"bond": "C6-C16", "length_angstrom": 1.536}
{"bond": "C16-C4", "length_angstrom": 1.545}
{"bond": "N15:C11", "length_angstrom": 1.361}

{"angle": "N1-C2-O3", "value_degrees": 109.1}
{"angle": "N1-C2-C4", "value_degrees": 115.4}
{"angle": "O3-C2-C4", "value_degrees": 106.5}
{"angle": "C2-C4-C5", "value_degrees": 117.5}
{"angle": "C2-C4-C16", "value_degrees": 118.0}
{"angle": "C5-C4-C16", "value_degrees": 88.5}
{"angle": "C4-C5-C6", "value_degrees": 87.5}
{"angle": "C5-C6-N7", "value_degrees": 120.9}
{"angle": "C5-C6-C16", "value_degrees": 88.7}
{"angle": "N7-C6-C16", "value_degrees": 116.4}
{"angle": "C6-N7-S8", "value_degrees": 119.9}
{"angle": "N7-S8-O9", "value_degrees": 108.3}
{"angle": "N7-S8-O10", "value_degrees": 106.7}
{"angle": "N7-S8-C11", "value_degrees": 105.4}

## N[C@H](O)[C@@H]1C[C@@H](NS(=O)(=O)c2c[nH]nn2)C1

{"bond": "N1-C2", "length_angstrom": 1.430}
{"bond": "C2-O3", "length_angstrom": 1.430}
{"bond": "C2-C4", "length_angstrom": 1.516}
{"bond": "C4-C5", "length_angstrom": 1.545}
{"bond": "C5-C6", "length_angstrom": 1.547}
{"bond": "C6-N7", "length_angstrom": 1.452}
{"bond": "N7-S8", "length_angstrom": 1.624}
{"bond": "S8=O9", "length_angstrom": 1.421}
{"bond": "S8=O10", "length_angstrom": 1.426}
{"bond": "S8-C11", "length_angstrom": 1.751}
{"bond": "C11:C12", "length_angstrom": 1.370}
{"bond": "C12:N13", "length_angstrom": 1.346}
{"bond": "N13:N14", "length_angstrom": 1.345}
{"bond": "N14:N15", "length_angstrom": 1.298}
{"bond": "C6-C16", "length_angstrom": 1.537}
{"bond": "C16-C4", "length_angstrom": 1.550}
{"bond": "N15:C11", "length_angstrom": 1.361}

{"angle": "N1-C2-O3", "value_degrees": 109.4}
{"angle": "N1-C2-C4", "value_degrees": 110.0}
{"angle": "O3-C2-C4", "value_degrees": 110.7}
{"angle": "C2-C4-C5", "value_degrees": 113.2}
{"angle": "C2-C4-C16", "value_degrees": 113.7}
{"angle": "C5-C4-C16", "value_degrees": 88.5}
{"angle": "C4-C5-C6", "value_degrees": 88.2}
{"angle": "C5-C6-N7", "value_degrees": 120.8}
{"angle": "C5-C6-C16", "value_degrees": 88.8}
{"angle": "N7-C6-C16", "value_degrees": 116.1}
{"angle": "C6-N7-S8", "value_degrees": 119.2}
{"angle": "N7-S8-O9", "value_degrees": 106.6}
{"angle": "N7-S8-O10", "value_degrees": 108.1}
{"angle": "N7-S8-C11", "value_degrees": 105.2}

## N[C@H](O)CN(N)[C@]1(N)SCNC[C@@]1(Cl)Cc1conc1S(N)(=O)=O

{"bond": "N1-C2", "length_angstrom": 1.434}
{"bond": "C2-O3", "length_angstrom": 1.415}
{"bond": "C2-C4", "length_angstrom": 1.525}
{"bond": "C4-N5", "length_angstrom": 1.458}
{"bond": "N5-N6", "length_angstrom": 1.419}
{"bond": "N5-C7", "length_angstrom": 1.464}
{"bond": "C7-N8", "length_angstrom": 1.449}
{"bond": "C7-S9", "length_angstrom": 1.860}
{"bond": "S9-C10", "length_angstrom": 1.828}
{"bond": "C10-N11", "length_angstrom": 1.442}
{"bond": "N11-C12", "length_angstrom": 1.448}
{"bond": "C12-C13", "length_angstrom": 1.543}
{"bond": "C13-Cl14", "length_angstrom": 1.799}
{"bond": "C13-C15", "length_angstrom": 1.541}
{"bond": "C15-C16", "length_angstrom": 1.492}
{"bond": "C16:C17", "length_angstrom": 1.357}
{"bond": "C17:O18", "length_angstrom": 1.344}
{"bond": "O18:N19", "length_angstrom": 1.377}
{"bond": "N19:C20", "length_angstrom": 1.308}
{"bond": "C20-S21", "length_angstrom": 1.770}
{"bond": "S21-N22", "length_angstrom": 1.617}
{"bond": "S21=O23", "length_angstrom": 1.419}
{"bond": "S21=O24", "length_angstrom": 1.430}
{"bond": "C13-C7", "length_angstrom": 1.566}
{"bond": "C20:C16", "length_angstrom": 1.429}

{"angle": "N1-C2-O3", "value_degrees": 110.3}
{"angle": "N1-C2-C4", "value_degrees": 108.1}
{"angle": "O3-C2-C4", "value_degrees": 110.9}
{"angle": "C2-C4-N5", "value_degrees": 110.9}
{"angle": "C4-N5-N6", "value_degrees": 111.8}
{"angle": "C4-N5-C7", "value_degrees": 118.0}
{"angle": "N6-N5-C7", "value_degrees": 111.9}
{"angle": "N5-C7-N8", "value_degrees": 108.2}
{"angle": "N5-C7-S9", "value_degrees": 110.1}
{"angle": "N5-C7-C13", "value_degrees": 110.8}
{"angle": "N8-C7-S9", "value_degrees": 112.2}
{"angle": "N8-C7-C13", "value_degrees": 105.8}
{"angle": "S9-C7-C13", "value_degrees": 109.7}
{"angle": "C7-S9-C10", "value_degrees": 96.1}